## Conformers (computed, isolated molecules, atoms numbered as in the SMILES, hydrogens last, ±0.4 kJ/mol)

### CS(=O)(=O)C(=O)/C=C/[C@@H](O)CC(=O)O

| conformer | shape | energy above the lowest (kJ/mol) |
| --- | --- | --- |
| 1 | C1-S2-C5-O6 0°; S2-C5-C7-C8 4°; C7-C8-C9-O10 0°; C8-C9-O10-H21 -176°; C8-C9-C11-C12 177°; hydrogen bond O10-H···O13 2.08 Å | 0.0 |
| 2 | C1-S2-C5-O6 1°; S2-C5-C7-C8 6°; C7-C8-C9-O10 2°; C8-C9-O10-H21 74°; C8-C9-C11-C12 -67°; hydrogen bond O10-H···O13 1.99 Å | 3.7 |
| 3 | C1-S2-C5-O6 -3°; S2-C5-C7-C8 179°; C7-C8-C9-O10 -1°; C8-C9-O10-H21 -176°; C8-C9-C11-C12 177°; hydrogen bond O10-H···O13 2.09 Å | 4.8 |
| 4 | C1-S2-C5-O6 -1°; S2-C5-C7-C8 -179°; C7-C8-C9-O10 1°; C8-C9-O10-H21 73°; C8-C9-C11-C12 -67°; hydrogen bond O10-H···O13 2.01 Å | 9.3 |
| 5 | C1-S2-C5-O6 -1°; S2-C5-C7-C8 -5°; C7-C8-C9-O10 122°; C8-C9-O10-H21 68°; C8-C9-C11-C12 -65°; hydrogen bond O10-H···O13 2.04 Å | 11.0 |

### CS(=O)(=O)C(=O)/C=C\[C@@H](O)CC(=O)O

| conformer | shape | energy above the lowest (kJ/mol) |
| --- | --- | --- |
| 1 | C1-S2-C5-O6 -1°; S2-C5-C7-C8 -169°; C7-C8-C9-O10 158°; C8-C9-O10-H21 -176°; C8-C9-C11-C12 -179°; hydrogen bond O10-H···O13 2.09 Å | 0.0 |
| 2 | C1-S2-C5-O6 -1°; S2-C5-C7-C8 -170°; C7-C8-C9-O10 155°; C8-C9-O10-H21 67°; C8-C9-C11-C12 -63°; hydrogen bond O10-H···O13 2.10 Å | 2.7 |
| 3 | C1-S2-C5-O6 12°; S2-C5-C7-C8 92°; C7-C8-C9-O10 -12°; C8-C9-O10-H21 -71°; C8-C9-C11-C12 65°; hydrogen bond O10-H···O4 1.88 Å | 9.0 |
| 4 | C1-S2-C5-O6 11°; S2-C5-C7-C8 90°; C7-C8-C9-O10 -7°; C8-C9-O10-H21 -79°; C8-C9-C11-C12 168°; hydrogen bond O10-H···O4 1.90 Å | 10.9 |
| 5 | C1-S2-C5-O6 0°; S2-C5-C7-C8 166°; C7-C8-C9-O10 69°; C8-C9-O10-H21 -73°; C8-C9-C11-C12 63°; hydrogen bond O10-H···O6 2.03 Å | 10.9 |

### CS(=O)(=O)C(=O)/C=C/[C@@H](O)Cc1ccccc1

| conformer | shape | energy above the lowest (kJ/mol) |
| --- | --- | --- |
| 1 | C1-S2-C5-O6 1°; S2-C5-C7-C8 7°; C7-C8-C9-O10 -1°; C8-C9-O10-H24 79°; C8-C9-C11-C12 -68° | 0.0 |
| 2 | C1-S2-C5-O6 1°; S2-C5-C7-C8 4°; C7-C8-C9-O10 -2°; C8-C9-O10-H24 174°; C8-C9-C11-C12 178° | 3.5 |
| 3 | C1-S2-C5-O6 1°; S2-C5-C7-C8 -178°; C7-C8-C9-O10 -3°; C8-C9-O10-H24 176°; C8-C9-C11-C12 179° | 7.5 |
| 4 | C1-S2-C5-O6 0°; S2-C5-C7-C8 7°; C7-C8-C9-O10 0°; C8-C9-O10-H24 73°; C8-C9-C11-C12 62° | 8.1 |